Computed reaction energies (gas phase, 298.15 K, machine-learned potential, ±3 kJ/mol)

| reaction | heat of reaction (kJ/mol) | ΔG (kJ/mol) | log10 K |
| --- | --- | --- | --- |
| CS(=O)C(CN)Cc1ccnc(Cl)c1 + hydrogen chloride (Cl) → CS(=O)C(CN)Cc1ccncc1 + chlorine (ClCl) | 131.0 | 127.2 | -22.3 |
| CS(=O)C(CN)Cc1ccncc1Cl + hydrogen chloride (Cl) → CS(=O)C(CN)Cc1ccncc1 + chlorine (ClCl) | 126.1 | 123.7 | -21.7 |
| CC(CS(C)=O)C1CCC1 + methylamine (CN) → CS(=O)CC(CN)C1CCC1 + methane (C) | -26.2 | -15.7 | 2.8 |
| NCC(CS(=O)CCl)C1CCC1 + hydrogen chloride (Cl) → CS(=O)CC(CN)C1CCC1 + chlorine (ClCl) | 100.8 | 97.4 | -17.1 |
| dimethyl sulfone (CS(C)(=O)=O) + CSC(C)CN → CSC(CN)CS(C)(=O)=O + methane (C) | -12.0 | -2.1 | 0.4 |
| CSC(Cl)(CN)CS(C)(=O)=O + hydrogen chloride (Cl) → CSC(CN)CS(C)(=O)=O + chlorine (ClCl) | 117.9 | 113.2 | -19.8 |